Electron affinities of radicals (calculated, isolated molecules, 298.15 K, from a machine-learned potential, ±0.5 kcal/mol)

radical: anion; electron affinity (kcal/mol)
- CSC(C)C[CH]C#N: CSC(C)C[CH-]C#N; 38.0